## Calculated bonds broken and formed (isolated molecules, 298.15 K, bond dissociation enthalpies in kJ/mol, ±2 kJ/mol)

O=C(O)COc1cccc(F)c1 + chloromethane (CCl) → COCC(=O)O + Fc1cccc(Cl)c1: ΔH 18 kJ/mol
  broken: O-C in O=C(O)COc1cccc(F)c1 425, C-Cl in chloromethane (CCl) 350
  formed: O-C in COCC(=O)O 354, C-Cl in Fc1cccc(Cl)c1 403